# Conformers, computed (isolated molecules, atoms numbered as in the SMILES, hydrogens last, ±0.004 eV)

## COC/N=C\CCl

conformer: shape | relative energy (eV)
1: C1-O2-C3-N4 -72°; O2-C3-N4-C5 -44°; N4-C5-C6-Cl7 -153° | 0.000
2: C1-O2-C3-N4 65°; O2-C3-N4-C5 172°; N4-C5-C6-Cl7 176° | 0.011
3: C1-O2-C3-N4 74°; O2-C3-N4-C5 33°; N4-C5-C6-Cl7 -114° | 0.033
4: C1-O2-C3-N4 -66°; O2-C3-N4-C5 -178°; N4-C5-C6-Cl7 -105° | 0.035
5: C1-O2-C3-N4 -174°; O2-C3-N4-C5 -45°; N4-C5-C6-Cl7 -153° | 0.041

## ON[C@]12CN[C@H]1NC[C@H]2Br

1: H11-O1-N2-C3 -127°; O1-N2-C3-C4 59° | 0.000
2: H11-O1-N2-C3 -127°; O1-N2-C3-C4 173° | 0.004
3: H11-O1-N2-C3 127°; O1-N2-C3-C4 40° | 0.026
4: H11-O1-N2-C3 -114°; O1-N2-C3-C4 -58° | 0.067
5: H11-O1-N2-C3 -114°; O1-N2-C3-C4 -56° | 0.079